# Bond lengths and angles (computed, isolated molecules, atoms numbered as in the SMILES, hydrogens last)

## CC(C)[C@@]12CCC[C@@H]1[C@H](NC(=O)c1cccnc1)CO2

{"bond": "C1-C2", "length_angstrom": 1.524}
{"bond": "C2-C3", "length_angstrom": 1.525}
{"bond": "C2-C4", "length_angstrom": 1.531}
{"bond": "C4-C5", "length_angstrom": 1.541}
{"bond": "C5-C6", "length_angstrom": 1.527}
{"bond": "C6-C7", "length_angstrom": 1.528}
{"bond": "C7-C8", "length_angstrom": 1.532}
{"bond": "C8-C9", "length_angstrom": 1.534}
{"bond": "C9-N10", "length_angstrom": 1.446}
{"bond": "N10-C11", "length_angstrom": 1.358}
{"bond": "C11=O12", "length_angstrom": 1.220}
{"bond": "C11-C13", "length_angstrom": 1.495}
{"bond": "C13:C14", "length_angstrom": 1.392}
{"bond": "C14:C15", "length_angstrom": 1.384}
{"bond": "C15:C16", "length_angstrom": 1.392}
{"bond": "C16:N17", "length_angstrom": 1.334}
{"bond": "N17:C18", "length_angstrom": 1.335}
{"bond": "C9-C19", "length_angstrom": 1.521}
{"bond": "C19-O20", "length_angstrom": 1.408}
{"bond": "C8-C4", "length_angstrom": 1.554}
{"bond": "C18:C13", "length_angstrom": 1.393}
{"bond": "O20-C4", "length_angstrom": 1.445}
{"bond": "C1-H21", "length_angstrom": 1.092}
{"bond": "C1-H22", "length_angstrom": 1.090}
{"bond": "C1-H23", "length_angstrom": 1.088}
{"bond": "C2-H24", "length_angstrom": 1.095}
{"bond": "C3-H25", "length_angstrom": 1.089}
{"bond": "C3-H26", "length_angstrom": 1.089}
{"bond": "C3-H27", "length_angstrom": 1.091}
{"bond": "C5-H28", "length_angstrom": 1.092}
{"bond": "C5-H29", "length_angstrom": 1.089}
{"bond": "C6-H30", "length_angstrom": 1.089}
{"bond": "C6-H31", "length_angstrom": 1.091}
{"bond": "C7-H32", "length_angstrom": 1.094}
{"bond": "C7-H33", "length_angstrom": 1.089}
{"bond": "C8-H34", "length_angstrom": 1.088}
{"bond": "C9-H35", "length_angstrom": 1.089}
{"bond": "N10-H36", "length_angstrom": 1.005}
{"bond": "C14-H37", "length_angstrom": 1.080}
{"bond": "C15-H38", "length_angstrom": 1.080}
{"bond": "C16-H39", "length_angstrom": 1.082}
{"bond": "C18-H40", "length_angstrom": 1.084}
{"bond": "C19-H41", "length_angstrom": 1.101}
{"bond": "C19-H42", "length_angstrom": 1.088}

{"angle": "C1-C2-C3", "value_degrees": 110.1}
{"angle": "C1-C2-C4", "value_degrees": 112.0}
{"angle": "C3-C2-C4", "value_degrees": 112.7}
{"angle": "C2-C4-C5", "value_degrees": 113.5}
{"angle": "C2-C4-C8", "value_degrees": 115.3}
{"angle": "C2-C4-O20", "value_degrees": 106.1}
{"angle": "C5-C4-C8", "value_degrees": 105.1}
{"angle": "C5-C4-O20", "value_degrees": 110.4}
{"angle": "C8-C4-O20", "value_degrees": 106.1}
{"angle": "C4-C5-C6", "value_degrees": 105.3}
{"angle": "C5-C6-C7", "value_degrees": 102.4}
{"angle": "C6-C7-C8", "value_degrees": 103.9}
{"angle": "C7-C8-C9", "value_degrees": 115.0}
{"angle": "C7-C8-C4", "value_degrees": 105.9}

## C=CO[C@@H](/C=C/N(C)C)Oc1ccccc1

{"bond": "C1=C2", "length_angstrom": 1.329}
{"bond": "C2-O3", "length_angstrom": 1.366}
{"bond": "O3-C4", "length_angstrom": 1.421}
{"bond": "C4-C5", "length_angstrom": 1.494}
{"bond": "C5=C6", "length_angstrom": 1.342}
{"bond": "C6-N7", "length_angstrom": 1.378}
{"bond": "N7-C8", "length_angstrom": 1.449}
{"bond": "N7-C9", "length_angstrom": 1.444}
{"bond": "C4-O10", "length_angstrom": 1.404}
{"bond": "O10-C11", "length_angstrom": 1.372}
{"bond": "C11:C12", "length_angstrom": 1.393}
{"bond": "C12:C13", "length_angstrom": 1.386}
{"bond": "C13:C14", "length_angstrom": 1.393}
{"bond": "C14:C15", "length_angstrom": 1.388}
{"bond": "C15:C16", "length_angstrom": 1.394}
{"bond": "C16:C11", "length_angstrom": 1.391}
{"bond": "C1-H17", "length_angstrom": 1.078}
{"bond": "C1-H18", "length_angstrom": 1.079}
{"bond": "C2-H19", "length_angstrom": 1.081}
{"bond": "C4-H20", "length_angstrom": 1.092}
{"bond": "C5-H21", "length_angstrom": 1.081}
{"bond": "C6-H22", "length_angstrom": 1.082}
{"bond": "C8-H23", "length_angstrom": 1.088}
{"bond": "C8-H24", "length_angstrom": 1.097}
{"bond": "C8-H25", "length_angstrom": 1.088}
{"bond": "C9-H26", "length_angstrom": 1.088}
{"bond": "C9-H27", "length_angstrom": 1.087}
{"bond": "C9-H28", "length_angstrom": 1.098}
{"bond": "C12-H29", "length_angstrom": 1.081}
{"bond": "C13-H30", "length_angstrom": 1.081}
{"bond": "C14-H31", "length_angstrom": 1.080}
{"bond": "C15-H32", "length_angstrom": 1.081}
{"bond": "C16-H33", "length_angstrom": 1.079}

{"angle": "C1-C2-O3", "value_degrees": 121.3}
{"angle": "C2-O3-C4", "value_degrees": 115.1}
{"angle": "O3-C4-C5", "value_degrees": 111.5}
{"angle": "O3-C4-O10", "value_degrees": 111.7}
{"angle": "C5-C4-O10", "value_degrees": 109.0}
{"angle": "C4-C5-C6", "value_degrees": 123.2}
{"angle": "C5-C6-N7", "value_degrees": 126.6}
{"angle": "C6-N7-C8", "value_degrees": 115.8}
{"angle": "C6-N7-C9", "value_degrees": 117.1}
{"angle": "C8-N7-C9", "value_degrees": 114.6}
{"angle": "C4-O10-C11", "value_degrees": 117.9}
{"angle": "O10-C11-C12", "value_degrees": 115.3}
{"angle": "O10-C11-C16", "value_degrees": 124.3}
{"angle": "C12-C11-C16", "value_degrees": 120.4}

## CCO[C@@H]1CNCc2c1ccn2CNC(N)=O

{"bond": "C1-C2", "length_angstrom": 1.510}
{"bond": "C2-O3", "length_angstrom": 1.415}
{"bond": "O3-C4", "length_angstrom": 1.430}
{"bond": "C4-C5", "length_angstrom": 1.533}
{"bond": "C5-N6", "length_angstrom": 1.459}
{"bond": "N6-C7", "length_angstrom": 1.462}
{"bond": "C7-C8", "length_angstrom": 1.498}
{"bond": "C8:C9", "length_angstrom": 1.373}
{"bond": "C9:C10", "length_angstrom": 1.424}
{"bond": "C10:C11", "length_angstrom": 1.370}
{"bond": "C11:N12", "length_angstrom": 1.380}
{"bond": "N12-C13", "length_angstrom": 1.444}
{"bond": "C13-N14", "length_angstrom": 1.442}
{"bond": "N14-C15", "length_angstrom": 1.375}
{"bond": "C15-N16", "length_angstrom": 1.376}
{"bond": "C15=O17", "length_angstrom": 1.216}
{"bond": "C9-C4", "length_angstrom": 1.489}
{"bond": "N12:C8", "length_angstrom": 1.374}
{"bond": "C1-H18", "length_angstrom": 1.089}
{"bond": "C1-H19", "length_angstrom": 1.088}
{"bond": "C1-H20", "length_angstrom": 1.088}
{"bond": "C2-H21", "length_angstrom": 1.097}
{"bond": "C2-H22", "length_angstrom": 1.095}
{"bond": "C4-H23", "length_angstrom": 1.098}
{"bond": "C5-H24", "length_angstrom": 1.093}
{"bond": "C5-H25", "length_angstrom": 1.090}
{"bond": "N6-H26", "length_angstrom": 1.014}
{"bond": "C7-H27", "length_angstrom": 1.095}
{"bond": "C7-H28", "length_angstrom": 1.089}
{"bond": "C10-H29", "length_angstrom": 1.077}
{"bond": "C11-H30", "length_angstrom": 1.077}
{"bond": "C13-H31", "length_angstrom": 1.088}
{"bond": "C13-H32", "length_angstrom": 1.086}
{"bond": "N14-H33", "length_angstrom": 1.005}
{"bond": "N16-H34", "length_angstrom": 1.004}
{"bond": "N16-H35", "length_angstrom": 1.004}

{"angle": "C1-C2-O3", "value_degrees": 108.0}
{"angle": "C2-O3-C4", "value_degrees": 113.3}
{"angle": "O3-C4-C5", "value_degrees": 111.0}
{"angle": "O3-C4-C9", "value_degrees": 108.3}
{"angle": "C5-C4-C9", "value_degrees": 108.7}
{"angle": "C4-C5-N6", "value_degrees": 113.6}
{"angle": "C5-N6-C7", "value_degrees": 112.0}
{"angle": "N6-C7-C8", "value_degrees": 110.6}
{"angle": "C7-C8-C9", "value_degrees": 124.6}
{"angle": "C7-C8-N12", "value_degrees": 127.2}
{"angle": "C9-C8-N12", "value_degrees": 108.1}
{"angle": "C8-C9-C10", "value_degrees": 107.7}
{"angle": "C8-C9-C4", "value_degrees": 121.6}
{"angle": "C10-C9-C4", "value_degrees": 130.7}

## CC(C)(C)COC(=S)CC#N

{"bond": "C1-C2", "length_angstrom": 1.527}
{"bond": "C2-C3", "length_angstrom": 1.527}
{"bond": "C2-C4", "length_angstrom": 1.526}
{"bond": "C2-C5", "length_angstrom": 1.519}
{"bond": "C5-O6", "length_angstrom": 1.440}
{"bond": "O6-C7", "length_angstrom": 1.320}
{"bond": "C7=S8", "length_angstrom": 1.626}
{"bond": "C7-C9", "length_angstrom": 1.517}
{"bond": "C9-C10", "length_angstrom": 1.463}
{"bond": "C10#N11", "length_angstrom": 1.155}
{"bond": "C1-H12", "length_angstrom": 1.090}
{"bond": "C1-H13", "length_angstrom": 1.089}
{"bond": "C1-H14", "length_angstrom": 1.091}
{"bond": "C3-H15", "length_angstrom": 1.090}
{"bond": "C3-H16", "length_angstrom": 1.091}
{"bond": "C3-H17", "length_angstrom": 1.091}
{"bond": "C4-H18", "length_angstrom": 1.091}
{"bond": "C4-H19", "length_angstrom": 1.090}
{"bond": "C4-H20", "length_angstrom": 1.089}
{"bond": "C5-H21", "length_angstrom": 1.091}
{"bond": "C5-H22", "length_angstrom": 1.091}
{"bond": "C9-H23", "length_angstrom": 1.085}
{"bond": "C9-H24", "length_angstrom": 1.091}

{"angle": "C1-C2-C3", "value_degrees": 109.9}
{"angle": "C1-C2-C4", "value_degrees": 110.1}
{"angle": "C1-C2-C5", "value_degrees": 110.0}
{"angle": "C3-C2-C4", "value_degrees": 109.8}
{"angle": "C3-C2-C5", "value_degrees": 106.6}
{"angle": "C4-C2-C5", "value_degrees": 110.2}
{"angle": "C2-C5-O6", "value_degrees": 108.3}
{"angle": "C5-O6-C7", "value_degrees": 118.7}
{"angle": "O6-C7-S8", "value_degrees": 127.2}
{"angle": "O6-C7-C9", "value_degrees": 109.9}
{"angle": "S8-C7-C9", "value_degrees": 122.9}
{"angle": "C7-C9-C10", "value_degrees": 112.8}
{"angle": "C9-C10-N11", "value_degrees": 179.6}

## C=CC/C=C/CC=C

{"bond": "C1=C2", "length_angstrom": 1.332}
{"bond": "C2-C3", "length_angstrom": 1.501}
{"bond": "C3-C4", "length_angstrom": 1.501}
{"bond": "C4=C5", "length_angstrom": 1.333}
{"bond": "C5-C6", "length_angstrom": 1.501}
{"bond": "C6-C7", "length_angstrom": 1.501}
{"bond": "C7=C8", "length_angstrom": 1.332}
{"bond": "C1-H9", "length_angstrom": 1.082}
{"bond": "C1-H10", "length_angstrom": 1.080}
{"bond": "C2-H11", "length_angstrom": 1.085}
{"bond": "C3-H12", "length_angstrom": 1.092}
{"bond": "C3-H13", "length_angstrom": 1.092}
{"bond": "C4-H14", "length_angstrom": 1.086}
{"bond": "C5-H15", "length_angstrom": 1.086}
{"bond": "C6-H16", "length_angstrom": 1.092}
{"bond": "C6-H17", "length_angstrom": 1.092}
{"bond": "C7-H18", "length_angstrom": 1.085}
{"bond": "C8-H19", "length_angstrom": 1.080}
{"bond": "C8-H20", "length_angstrom": 1.082}

{"angle": "C1-C2-C3", "value_degrees": 124.4}
{"angle": "C2-C3-C4", "value_degrees": 111.6}
{"angle": "C3-C4-C5", "value_degrees": 124.5}
{"angle": "C4-C5-C6", "value_degrees": 124.5}
{"angle": "C5-C6-C7", "value_degrees": 111.6}
{"angle": "C6-C7-C8", "value_degrees": 124.4}

## C=CC/C=C\CC=C

{"bond": "C1=C2", "length_angstrom": 1.332}
{"bond": "C2-C3", "length_angstrom": 1.505}
{"bond": "C3-C4", "length_angstrom": 1.498}
{"bond": "C4=C5", "length_angstrom": 1.335}
{"bond": "C5-C6", "length_angstrom": 1.498}
{"bond": "C6-C7", "length_angstrom": 1.505}
{"bond": "C7=C8", "length_angstrom": 1.332}
{"bond": "C1-H9", "length_angstrom": 1.081}
{"bond": "C1-H10", "length_angstrom": 1.080}
{"bond": "C2-H11", "length_angstrom": 1.085}
{"bond": "C3-H12", "length_angstrom": 1.092}
{"bond": "C3-H13", "length_angstrom": 1.093}
{"bond": "C4-H14", "length_angstrom": 1.084}
{"bond": "C5-H15", "length_angstrom": 1.084}
{"bond": "C6-H16", "length_angstrom": 1.093}
{"bond": "C6-H17", "length_angstrom": 1.092}
{"bond": "C7-H18", "length_angstrom": 1.084}
{"bond": "C8-H19", "length_angstrom": 1.081}
{"bond": "C8-H20", "length_angstrom": 1.080}

{"angle": "C1-C2-C3", "value_degrees": 125.3}
{"angle": "C2-C3-C4", "value_degrees": 114.3}
{"angle": "C3-C4-C5", "value_degrees": 126.0}
{"angle": "C4-C5-C6", "value_degrees": 126.0}
{"angle": "C5-C6-C7", "value_degrees": 114.3}
{"angle": "C6-C7-C8", "value_degrees": 125.3}